# Heats of reaction, calculated (gas phase, 298.15 K, ±4 kJ/mol)

reaction                                                                                              heat of reaction (kJ/mol)
COS(=O)(=O)c1cccc(S(C)(=O)=O)c1 + O[N+](=O)[O-] -> COS(=O)(=O)c1ccc([N+](=O)[O-])c(S(C)(=O)=O)c1 + O  -82
COS(=O)(=O)c1cccc(S(C)(=O)=O)c1 + ClCl -> COS(=O)(=O)c1cccc(S(C)(=O)=O)c1Cl + Cl                      -85
COS(=O)(=O)c1cccc(S(C)(=O)=O)c1 + ClCl -> COS(=O)(=O)c1cc(Cl)cc(S(C)(=O)=O)c1 + Cl                    -113
COS(=O)(=O)c1cccc(S(C)(=O)=O)c1 + ClCl -> COS(=O)(=O)c1cccc(S(=O)(=O)CCl)c1 + Cl                      -89